Computed conformers (gas phase, atoms numbered as in the SMILES, hydrogens last, ±0.4 kJ/mol)

**[SiH3][C@@H]1CC[C@@H]1Cc1ccccc1**

conformer  shape                                ΔE (kJ/mol)
1          C4-C5-C6-C7 67°; C5-C6-C7-C8 81°     0.00
2          C4-C5-C6-C7 69°; C5-C6-C7-C8 86°     0.05
3          C4-C5-C6-C7 -179°; C5-C6-C7-C8 118°  2.09
4          C4-C5-C6-C7 73°; C5-C6-C7-C8 77°     3.28
5          C4-C5-C6-C7 -170°; C5-C6-C7-C8 154°  3.42

**[SiH3][C@@H]1CC[C@@H]1Cl**

conformer  shape                    ΔE (kJ/mol)
1          differs in other angles  0.00
2          differs in other angles  6.90

**[SiH3][C@@H]1CC[C@H]1Cl**

conformer  shape                    ΔE (kJ/mol)
1          differs in other angles  0.00
2          differs in other angles  4.72

**c1cc([C@@H]2CC[C@@H]2[C@@H]2CO2)ccn1**

conformer  shape                               ΔE (kJ/mol)
1          C2-C3-C4-C5 35°; C6-C7-C8-C9 44°    0.00
2          C2-C3-C4-C5 -179°; C6-C7-C8-C9 44°  2.95
3          C2-C3-C4-C5 165°; C6-C7-C8-C9 154°  4.41
4          C2-C3-C4-C5 -147°; C6-C7-C8-C9 42°  6.76
5          C2-C3-C4-C5 16°; C6-C7-C8-C9 158°   6.94

**c1cc([C@@H]2CC[C@H]2[C@H]2CO2)ccn1**

conformer  shape                                 ΔE (kJ/mol)
1          C2-C3-C4-C5 -134°; C6-C7-C8-C9 -29°   0.00
2          C2-C3-C4-C5 4°; C6-C7-C8-C9 -26°      1.46
3          C2-C3-C4-C5 -127°; C6-C7-C8-C9 -158°  4.05
4          C2-C3-C4-C5 -34°; C6-C7-C8-C9 84°     4.91
5          C2-C3-C4-C5 -21°; C6-C7-C8-C9 -150°   5.04

**c1cc([C@@H]2CC[C@H]2c2ccncc2)ccn1**

conformer  shape                                ΔE (kJ/mol)
1          C2-C3-C4-C5 -126°; C6-C7-C8-C9 159°  0.00
2          C2-C3-C4-C5 31°; C6-C7-C8-C9 3°      0.71
3          C2-C3-C4-C5 13°; C6-C7-C8-C9 25°     0.92
4          C2-C3-C4-C5 125°; C6-C7-C8-C9 125°   1.24
5          C2-C3-C4-C5 33°; C6-C7-C8-C9 -149°   10.00